**Conformers, calculated (isolated molecules, atoms numbered as in the SMILES, hydrogens last, ±0.4 kJ/mol)**

COC(=O)C/C=C\SC

| conformer | shape | relative energy (kJ/mol) |
| --- | --- | --- |
| 1 | C1-O2-C3-O4 0°; O2-C3-C5-C6 170°; C3-C5-C6-C7 -153°; C6-C7-S8-C9 157° | 0.0 |
| 2 | C1-O2-C3-O4 1°; O2-C3-C5-C6 66°; C3-C5-C6-C7 101°; C6-C7-S8-C9 153° | 4.5 |

COC(=O)C/C=C/[N+](=O)[O-]

| conformer | shape | relative energy (kJ/mol) |
| --- | --- | --- |
| 1 | C1-O2-C3-O4 -1°; O2-C3-C5-C6 169°; C3-C5-C6-C7 -131°; C6-C7-N8-O9 -178° | 0.0 |
| 2 | C1-O2-C3-O4 1°; O2-C3-C5-C6 -171°; C3-C5-C6-C7 -1°; C6-C7-N8-O9 -180° | 1.2 |
| 3 | C1-O2-C3-O4 0°; O2-C3-C5-C6 125°; C3-C5-C6-C7 112°; C6-C7-N8-O9 180° | 4.6 |

COC(=O)C/C=C\[N+](=O)[O-]

| conformer | shape | relative energy (kJ/mol) |
| --- | --- | --- |
| 1 | C1-O2-C3-O4 0°; O2-C3-C5-C6 177°; C3-C5-C6-C7 -179°; C6-C7-N8-O9 178° | 0.0 |
| 2 | C1-O2-C3-O4 -1°; O2-C3-C5-C6 -162°; C3-C5-C6-C7 67°; C6-C7-N8-O9 -1° | 5.7 |

COC(=O)C/C=C/c1ccc(Cl)cc1

| conformer | shape | relative energy (kJ/mol) |
| --- | --- | --- |
| 1 | C1-O2-C3-O4 0°; O2-C3-C5-C6 166°; C3-C5-C6-C7 -129°; C6-C7-C8-C9 -13° | 0.0 |
| 2 | C1-O2-C3-O4 -1°; O2-C3-C5-C6 154°; C3-C5-C6-C7 -129°; C6-C7-C8-C9 162° | 0.2 |
| 3 | C1-O2-C3-O4 -1°; O2-C3-C5-C6 162°; C3-C5-C6-C7 -129°; C6-C7-C8-C9 -174° | 0.2 |
| 4 | C1-O2-C3-O4 0°; O2-C3-C5-C6 59°; C3-C5-C6-C7 116°; C6-C7-C8-C9 11° | 1.5 |

COC(=O)C/C=C\c1ccc(Cl)cc1

| conformer | shape | relative energy (kJ/mol) |
| --- | --- | --- |
| 1 | C1-O2-C3-O4 2°; O2-C3-C5-C6 79°; C3-C5-C6-C7 104°; C6-C7-C8-C9 142° | 0.0 |
| 2 | C1-O2-C3-O4 -1°; O2-C3-C5-C6 150°; C3-C5-C6-C7 104°; C6-C7-C8-C9 135° | 2.8 |
| 3 | C1-O2-C3-O4 1°; O2-C3-C5-C6 103°; C3-C5-C6-C7 -113°; C6-C7-C8-C9 40° | 3.2 |

COC(=O)C/C=C/c1ccc(F)cc1

| conformer | shape | relative energy (kJ/mol) |
| --- | --- | --- |
| 1 | C1-O2-C3-O4 1°; O2-C3-C5-C6 -163°; C3-C5-C6-C7 130°; C6-C7-C8-C9 14° | 0.0 |
| 2 | C1-O2-C3-O4 1°; O2-C3-C5-C6 59°; C3-C5-C6-C7 115°; C6-C7-C8-C9 166° | 1.5 |
| 3 | C1-O2-C3-O4 2°; O2-C3-C5-C6 60°; C3-C5-C6-C7 117°; C6-C7-C8-C9 18° | 1.6 |